Acidities of CCCN(C)C(=O)CC=O, calculated (gas phase, 298.15 K, from a machine-learned potential, ±0.5 kcal/mol)

ion formed: atom, deprotonation enthalpy (kcal/mol)
- CCCN(C)C(=O)[CH-]C=O: C, 344.6